Isomers, calculated (isolated molecules, 298.15 K)

**C11H14O2 (±0.01 eV)**

{"isomer": "CO[C@H]1C=CCC[C@@H]1c1ccco1", "enthalpy_above_the_lowest_of_these_ev": 0.000}
{"isomer": "CO[C@H]1C=CCC[C@H]1c1ccco1", "enthalpy_above_the_lowest_of_these_ev": 0.015}

**C7H7NO4 (±0.02 eV)**

{"isomer": "O=CN[C@H](C(=O)O)c1ccco1", "enthalpy_above_the_lowest_of_these_ev": 0.000}
{"isomer": "O=C[C@H]1C(=O)NC(=O)[C@@H]1[C@H]1CO1", "enthalpy_above_the_lowest_of_these_ev": 0.576}
{"isomer": "O=C[C@H](Nc1ccco1)C(=O)O", "enthalpy_above_the_lowest_of_these_ev": 0.673}
{"isomer": "O=N[C@H](CC(=O)O)c1ccco1", "enthalpy_above_the_lowest_of_these_ev": 2.340}
{"isomer": "C#CC/C=N\\OC(=O)CC(=O)O", "enthalpy_above_the_lowest_of_these_ev": 2.763}
{"isomer": "C#C/C=N/OC(=O)CC(=O)OC", "enthalpy_above_the_lowest_of_these_ev": 3.264}
{"isomer": "O=[N+]([O-])OCOc1ccccc1", "enthalpy_above_the_lowest_of_these_ev": 4.212}
{"isomer": "O=[N+]([O-])c1ccc(COO)cc1", "enthalpy_above_the_lowest_of_these_ev": 5.392}